# Calculated bond dissociation enthalpy by substituent (gas phase, 298.15 K, machine-learned potential, ±2 kJ/mol)

substituent: molecule; product; bond dissociation enthalpy (kJ/mol)
- 2-furyl: C=CC(NC(C)=O)OC(=O)Cc1ccco1; C=C[C](NC(C)=O)OC(=O)Cc1ccco1 + [H]; 352
- H: C=CC(NC(C)=O)OC(C)=O; C=C[C](NC(C)=O)OC(C)=O + [H]; 355
- propynyl: C=CC(NC(C)=O)OC(=O)CC#CC; C=C[C](NC(C)=O)OC(=O)CC#CC + [H]; 359
- trifluoromethoxy: C=CC(NC(C)=O)OC(=O)COC(F)(F)F; C=C[C](NC(C)=O)OC(=O)COC(F)(F)F + [H]; 360
- 4-methylphenyl: C=CC(NC(C)=O)OC(=O)Cc1ccc(C)cc1; C=C[C](NC(C)=O)OC(=O)Cc1ccc(C)cc1 + [H]; 362